Reaction enthalpies from bond strengths (computed, gas phase, 298.15 K, bond dissociation enthalpies in kJ/mol, from a machine-learned potential, ±3 kJ/mol)

CSc1ccc(C(C)C)c(N(C)C)c1 + S -> CS + CCc1ccc(SC)cc1N(C)C
Broken: C-C in CSc1ccc(C(C)C)c(N(C)C)c1 310, S-H in S 380
Formed: C-S in CS 311, C-H in CCc1ccc(SC)cc1N(C)C 358
ΔH = 690 - 669 = 21 kJ/mol